Computed positions (Å), a relaxed molecule. Atoms in no particular order

| atom | x (Å) | y (Å) | z (Å) |
| --- | --- | --- | --- |
| H1 | -2.219 | -0.486 | -0.704 |
| H2 | -0.475 | -1.757 | 2.377 |
| N3 | 2.528 | 2.393 | -0.108 |
| H4 | 1.061 | 0.001 | 2.730 |
| H5 | -1.323 | -0.280 | -2.217 |
| C6 | 1.641 | 1.746 | -0.477 |
| C7 | -0.163 | 0.051 | -0.430 |
| C8 | 0.562 | 1.000 | -1.051 |
| H9 | -1.090 | -1.718 | -1.207 |
| O10 | -0.621 | -1.494 | 1.468 |
| O11 | 0.929 | 0.321 | 1.838 |
| H12 | 0.353 | 1.255 | -2.083 |
| C13 | -1.257 | -0.641 | -1.193 |
| B14 | 0.077 | -0.393 | 1.060 |

Bonds of each atom but hydrogen, with their lengths:
N3: C6 1.158
C6: N3 1.158, C8 1.432
C7: C8 1.346, C13 1.503, B14 1.573
C8: C6 1.432, C7 1.346, H12 1.083
O10: H2 0.957, B14 1.366
O11: H4 0.957, B14 1.357
C13: H1 1.090, H5 1.088, C7 1.503, H9 1.090
B14: C7 1.573, O10 1.366, O11 1.357

Double bond: C7=C8
Triple bond: N3#C6

SMILES: C/C(=C/C#N)B(O)O

Atoms in the order of the SMILES: C13, C7, C8, C6, N3, B14, O10, O11